Calculated enthalpies of homolysis (isolated molecules, 298.15 K, some bonds left out, machine-learned potential, ±0.02 eV)

**C=C(OC)C1(F)CCO1**

| bond | radicals formed | enthalpy of homolysis (eV) |
| --- | --- | --- |
| C-H | [CH]=C(OC)C1(F)CCO1 + [H] | 4.905 |
| C-F | C=C(OC)[C]1CCO1 + [F] | 4.686 |
| C-H | C=C(OC)C1(F)[CH]CO1 + [H] | 4.515 |
| C-C | C=[C]OC + F[C]1CCO1 | 4.429 |
| C-O | C=[C]C1(F)CCO1 + C[O] | 4.399 |
| C-H | [CH2]OC(=C)C1(F)CCO1 + [H] | 4.274 |
| C-H | C=C(OC)C1(F)C[CH]O1 + [H] | 4.268 |
| C-O | C=C([O])C1(F)CCO1 + [CH3] | 2.749 |

**C=C(OC)N1CNC(C(=O)NC2CCO2)C1(N)NO**

| bond | radicals formed | enthalpy of homolysis (eV) |
| --- | --- | --- |
| C-H | [CH]=C(OC)N1CNC(C(=O)NC2CCO2)C1(N)NO + [H] | 5.016 |
| N-H | C=C(OC)N1CNC(C(=O)[N]C2CCO2)C1(N)NO + [H] | 4.808 |
| N-H | C=C(OC)N1CNC(C(=O)NC2CCO2)C1([NH])NO + [H] | 4.501 |
| C-H | C=C(OC)N1CNC(C(=O)NC2[CH]CO2)C1(N)NO + [H] | 4.463 |
| C-N | C=C(OC)N1CNC([C]=O)C1(N)NO + [NH]C1CCO1 | 4.381 |
| C-N | C=C(OC)N1CNC(C([NH])=O)C1(N)NO + [CH]1CCO1 | 4.372 |
| C-O | C=[C]N1CNC(C(=O)NC2CCO2)C1(N)NO + C[O] | 4.313 |
| C-H | [CH2]OC(=C)N1CNC(C(=O)NC2CCO2)C1(N)NO + [H] | 4.306 |
| C-H | C=C(OC)N1CNC(C(=O)NC2C[CH]O2)C1(N)NO + [H] | 4.257 |
| C-N | C=[C]OC + NC1(NO)[N]CNC1C(=O)NC1CCO1 | 4.192 |
| C-H | C=C(OC)N1CNC(C(=O)N[C]2CCO2)C1(N)NO + [H] | 4.120 |
| N-H | C=C(OC)N1C[N]C(C(=O)NC2CCO2)C1(N)NO + [H] | 4.022 |
| C-H | C=C(OC)N1[CH]NC(C(=O)NC2CCO2)C1(N)NO + [H] | 3.929 |
| C-N | C=C(OC)N1CNC(C(=O)NC2CCO2)[C]1NO + [NH2] | 3.811 |
| C-C | C=C(OC)N1CN[CH]C1(N)NO + O=[C]NC1CCO1 | 3.747 |
| N-H | C=C(OC)N1CNC(C(=O)NC2CCO2)C1(N)[N]O + [H] | 3.720 |
| C-H | C=C(OC)N1CN[C](C(=O)NC2CCO2)C1(N)NO + [H] | 3.604 |
| O-H | C=C(OC)N1CNC(C(=O)NC2CCO2)C1(N)N[O] + [H] | 3.314 |
| C-N | C=C(OC)N1CNC(C(=O)NC2CCO2)[C]1N + [NH]O | 3.004 |
| N-O | C=C(OC)N1CNC(C(=O)NC2CCO2)C1([NH])N + [OH] | 2.946 |
| C-O | C=C([O])N1CNC(C(=O)NC2CCO2)C1(N)NO + [CH3] | 2.290 |

**C=C(OC)c1cn[nH]n1**

| bond | radicals formed | enthalpy of homolysis (eV) |
| --- | --- | --- |
| C-C | C=[C]OC + [c]1cn[nH]n1 | 5.362 |
| C-H | C=C(OC)c1[c]n[nH]n1 + [H] | 5.235 |
| C-H | [CH]=C(OC)c1cn[nH]n1 + [H] | 4.947 |
| N-H | C=C(OC)C1=N[N]N=C1 + [H] | 4.474 |
| C-H | [CH2]OC(=C)c1cn[nH]n1 + [H] | 4.276 |
| C-O | C=C([O])c1cn[nH]n1 + [CH3] | 2.704 |